Computed conformers of Nc1nc[nH]c1/N=N/[C@@H]1CCCCNC1 (gas phase, atoms numbered as in the SMILES, hydrogens last, ±0.1 kcal/mol)

conformer  shape                                                                                     ΔE (kcal/mol)
1          H16-N1-C2-N3 -161°; N5-C6-N7-N8 -1°; N7-N8-C9-C10 -101°                                   0.00
2          H16-N1-C2-N3 -165°; N5-C6-N7-N8 179°; N7-N8-C9-C10 -101°; hydrogen bond N1-H···N8 2.29 Å  0.14
3          H16-N1-C2-N3 161°; N5-C6-N7-N8 1°; N7-N8-C9-C10 -134°                                     0.23
4          H16-N1-C2-N3 -165°; N5-C6-N7-N8 179°; N7-N8-C9-C10 -120°; hydrogen bond N1-H···N8 2.28 Å  0.29
5          H16-N1-C2-N3 -158°; N5-C6-N7-N8 0°; N7-N8-C9-C10 95°                                      0.55